**Enthalpies of isomers (calculated, gas phase, 298.15 K)**

**C15H26F3N3 (±0.04 eV)**

isomer,relative enthalpy (eV)
FC(F)(F)[C@]1(CN2CCCNC2)CC[C@@H]2CCCN[C@H]2C1,0.000
CN([C@H]1CCCNC1)[C@]12CCC[C@H]1CCN(C(F)(F)F)C2,0.661

**C11H14N2O3S (±0.03 eV)**

isomer,relative enthalpy (eV)
CS(=O)(=O)c1c(N)cccc1C/C=C/C(N)=O,0.000
C=CCNS(=O)(=O)c1cccc(NC(C)=O)c1,0.436
CSCC(=O)N(C)Cc1ccc([N+](=O)[O-])cc1,2.506

**C5H7N (±0.007 eV)**

isomer,relative enthalpy (eV)
C#C/C=C\CN,0.000
C#C/C=C/CN,0.000

**C18H26N2O3 (±0.014 eV)**

isomer,relative enthalpy (eV)
O=C(C[C@]12CCCCCC[C@@H]1C[C@@H](NO)[C@H]2O)c1ccccn1,0.000
O=C(C[C@]12CCCCCC[C@H]1C[C@@H](NO)[C@H]2O)c1ccccn1,0.052
O=C(C[C@]12CCCCCC[C@H]1C[C@@H](NO)[C@@H]2O)c1ccccn1,0.078
O=C(C[C@]12CCCCCC[C@@H]1C[C@H](NO)[C@H]2O)c1ccccn1,0.126

**C16H21N3O2 (±0.013 eV)**

isomer,relative enthalpy (eV)
O=C(Cc1ccccn1)[C@]12CNCO[C@H]1[C@@H]1CCCN[C@@H]12,0.000
O=C(Cc1ccccn1)[C@]12CNCO[C@H]1[C@H]1CCCN[C@H]12,0.277
O=C(Cc1ccccn1)[C@]12CNCO[C@H]1[C@@H]1CCCN[C@H]12,0.291
O=C(Cc1ccccn1)[C@]12CNCO[C@H]1[C@H]1CCCN[C@@H]12,0.592

**C9H13N (±0.009 eV)**

isomer,relative enthalpy (eV)
C#C[C@H]1CC[C@@H]2CC[C@@H]2N1,0.000
C#C[C@H]1CC[C@H]2CC[C@H]2N1,0.022
C#C[C@H]1CC[C@H]2CC[C@@H]2N1,0.288
C#C[C@H]1CC[C@@H]2CC[C@H]2N1,0.304

**C11H14N2O3S (±0.012 eV)**

isomer,relative enthalpy (eV)
C=C[C@@]1([N+](=O)[O-])CC[C@@H](Oc2ccns2)CC1,0.000
C=C[C@@]1([N+](=O)[O-])CC[C@H](Oc2ccns2)CC1,0.033

**C11H16 (±0.02 eV)**

isomer,relative enthalpy (eV)
CCC(C)(C)c1ccccc1,0.000
C=C(C)C(=C)/C=C/C1CCC1,2.462
C=C(/C=C/C#CC)C(C)(C)C,2.595
C=CC/C=C/C(=C)C1CCC1,2.595
C#CC/C=C/C(=C)C(C)(C)C,2.878